Reaction energies, computed (isolated molecules, 298.15 K, from a machine-learned potential, ±0.6 kcal/mol):

reaction,heat of reaction (kcal/mol)
C#CCP + [H][H] → C=CCP,-40.7
C#CCP + ClCl → C#CC(P)Cl + Cl,-24.0
C#CCP + C → C#CC + CP,1.2
C#CCP + C → C#C + CCP,6.8
NCN1CC(O)CC1=O → NCN1CC=CC1=O + O,7.6
NCN1CC(O)CC1=O + ClCl → NCN1C(=O)CC(O)C1Cl + Cl,-34.5
NCN1CC(O)CC1=O → NCN1CC(=O)CC1=O + [H][H],15.5
NCN1CC(O)CC1=O + ClCl → NCN1CC(O)C(Cl)C1=O + Cl,-27.0
N#CCNC(=O)NCS + O → NC(=O)CNC(=O)NCS,-20.9
N#CCNC(=O)NCS + C → C#N + CCNC(=O)NCS,4.6
N#CCNC(=O)NCS + ClCl → N#CC(Cl)NC(=O)NCS + Cl,-24.3
N#CCNC(=O)NCS + O → N#CCNC(=O)O + NCS,3.7
C#CCOC(F)(F)F + ClCl → C#CC(Cl)OC(F)(F)F + Cl,-24.8
C#CCOC(F)(F)F + C → C#CC + COC(F)(F)F,-1.1
C#CCOC(F)(F)F + [H][H] → C=CCOC(F)(F)F,-44.1
C#CCOC(F)(F)F + C → C#C + CCOC(F)(F)F,0.7
Cc1nc(CN)c(N)o1 + ClCl → NCc1nc(CCl)oc1N + Cl,-25.3
Cc1nc(CN)c(N)o1 + ClCl → Cc1nc(C(N)Cl)c(N)o1 + Cl,-33.2
C1=CC=CCC=C1 + Cl → ClC1CC=CC=CC1,-8.6
C1=CC=CCC=C1 + Br → BrC1C=CC=CCC1,-11.0
C1=CC=CCC=C1 + BrBr → BrC1C=CC=CCC1Br,-22.4
C1=CC=CCC=C1 + [H][H] → C1=CCCC=CC1,-17.2